Conformers, computed (gas phase, atoms numbered as in the SMILES, hydrogens last, ±0.4 kJ/mol):

**CO/C(Cc1ccc(OC)cc1)=N\CC(F)F**

{"conformer": "1", "shape": "C1-O2-C3-C4 7°; O2-C3-C4-C5 74°; C3-C4-C5-C6 -144°; C7-C8-O9-C10 179°; C3-N13-C14-C15 -138°", "relative_energy_kj_per_mol": 0.0}
{"conformer": "2", "shape": "C1-O2-C3-C4 -4°; O2-C3-C4-C5 -75°; C3-C4-C5-C6 138°; C7-C8-O9-C10 0°; C3-N13-C14-C15 167°", "relative_energy_kj_per_mol": 0.3}
{"conformer": "3", "shape": "C1-O2-C3-C4 -10°; O2-C3-C4-C5 -72°; C3-C4-C5-C6 -44°; C7-C8-O9-C10 0°; C3-N13-C14-C15 -172°", "relative_energy_kj_per_mol": 0.9}
{"conformer": "4", "shape": "C1-O2-C3-C4 13°; O2-C3-C4-C5 69°; C3-C4-C5-C6 38°; C7-C8-O9-C10 179°; C3-N13-C14-C15 167°", "relative_energy_kj_per_mol": 1.3}

**C[Si](C)(C)[C@H]1CCC[C@H]1C#N**

{"conformer": "1", "shape": "C1-Si2-C5-C6 -43°", "relative_energy_kj_per_mol": 0.0}
{"conformer": "2", "shape": "C1-Si2-C5-C6 40°", "relative_energy_kj_per_mol": 5.0}

**Cc1cncc(/C(C=O)=N/O)c1S(=O)(=O)[C@H]1COCS1**

{"conformer": "1", "shape": "C5-C6-C7-C8 -120°; C6-C7-C8-O9 19°; C7-N10-O11-H27 -177°; C6-C12-S13-O14 20°; C12-S13-C16-C17 177°", "relative_energy_kj_per_mol": 0.0}
{"conformer": "2", "shape": "C5-C6-C7-C8 -107°; C6-C7-C8-O9 23°; C7-N10-O11-H27 180°; C6-C12-S13-O14 -156°; C12-S13-C16-C17 -59°", "relative_energy_kj_per_mol": 5.2}
{"conformer": "3", "shape": "C5-C6-C7-C8 -92°; C6-C7-C8-O9 24°; C7-N10-O11-H27 180°; C6-C12-S13-O14 -165°; C12-S13-C16-C17 59°", "relative_energy_kj_per_mol": 7.0}
{"conformer": "4", "shape": "C5-C6-C7-C8 104°; C6-C7-C8-O9 -21°; C7-N10-O11-H27 175°; C6-C12-S13-O14 16°; C12-S13-C16-C17 67°", "relative_energy_kj_per_mol": 7.3}
{"conformer": "5", "shape": "C5-C6-C7-C8 -94°; C6-C7-C8-O9 23°; C7-N10-O11-H27 -179°; C6-C12-S13-O14 -40°; C12-S13-C16-C17 61°", "relative_energy_kj_per_mol": 7.7}

**Cc1cncc(/C(C=O)=N\O)c1S(=O)(=O)[C@H]1COCS1**

{"conformer": "1", "shape": "C5-C6-C7-C8 -106°; C6-C7-C8-O9 -1°; C7-N10-O11-H27 178°; C6-C12-S13-O14 152°; C12-S13-C16-C17 -179°", "relative_energy_kj_per_mol": 0.0}
{"conformer": "2", "shape": "C5-C6-C7-C8 -108°; C6-C7-C8-O9 -1°; C7-N10-O11-H27 178°; C6-C12-S13-O14 20°; C12-S13-C16-C17 -165°", "relative_energy_kj_per_mol": 0.3}
{"conformer": "3", "shape": "C5-C6-C7-C8 107°; C6-C7-C8-O9 0°; C7-N10-O11-H27 -178°; C6-C12-S13-O14 -18°; C12-S13-C16-C17 54°", "relative_energy_kj_per_mol": 0.8}
{"conformer": "4", "shape": "C5-C6-C7-C8 103°; C6-C7-C8-O9 -7°; C7-N10-O11-H27 -178°; C6-C12-S13-O14 -127°; C12-S13-C16-C17 -146°", "relative_energy_kj_per_mol": 2.6}
{"conformer": "5", "shape": "C5-C6-C7-C8 101°; C6-C7-C8-O9 -5°; C7-N10-O11-H27 -177°; C6-C12-S13-O14 143°; C12-S13-C16-C17 64°", "relative_energy_kj_per_mol": 7.6}

**C#C[C@H]1CC[C@H](N(C)C)C1**

{"conformer": "1", "shape": "C5-C6-N7-C8 -177°", "relative_energy_kj_per_mol": 0.0}
{"conformer": "2", "shape": "C5-C6-N7-C8 -180°", "relative_energy_kj_per_mol": 2.3}
{"conformer": "3", "shape": "C5-C6-N7-C8 168°", "relative_energy_kj_per_mol": 7.9}
{"conformer": "4", "shape": "C5-C6-N7-C8 71°", "relative_energy_kj_per_mol": 8.3}

**C#C[C@H]1CC[C@@H](N(C)C)C1**

{"conformer": "1", "shape": "C5-C6-N7-C8 -64°", "relative_energy_kj_per_mol": 0.0}
{"conformer": "2", "shape": "C5-C6-N7-C8 60°", "relative_energy_kj_per_mol": 6.2}
{"conformer": "3", "shape": "C5-C6-N7-C8 -71°", "relative_energy_kj_per_mol": 10.3}